# Enthalpies of isomers of C6H9F3N2OSi, computed (gas phase, 298.15 K, ±0.6 kcal/mol)

isomer: relative enthalpy (kcal/mol)
C[Si](C)(CF)c1nnc(C(F)F)o1: 12.7
C[Si](C)(CC(F)(F)F)c1cnon1: 18.9
C[Si](C)(C)c1nc(C(F)(F)F)no1: 0.0